# Electron affinities of radicals, calculated (isolated molecules, 298.15 K, ±2 kJ/mol)

radical,anion,electron affinity (kJ/mol)
[CH2]C(=O)OC(Br)CCC,[CH2-]C(=O)OC(Br)CCC,226